# Computed heats of reaction (isolated molecules, 298.15 K, ±3 kJ/mol)

reaction	type	ΔH (kJ/mol)	ΔG (kJ/mol)
OCC(S)Cl + Cl ⇌ OCCS + ClCl	reverse of the chlorination of a saturated carbon	118.9	116.1
O=C1C=CC(=O)O1 + Br ⇌ O=C1CC(Br)C(=O)O1	reverse of the loss of hydrogen bromide	-46.2	-4.3
COC(Cl)c1ncns1 + Cl ⇌ COCc1ncns1 + ClCl	reverse of the chlorination of a saturated carbon	127.8	123.6
FC(F)(F)CC(Br)C(Br)CS ⇌ FC(F)(F)CC=CCS + BrBr	reverse of the addition of bromine to the C=C bond	107.8	55.7
Cc1cnc(O)cc1[N+](=O)[O-] + O ⇌ Cc1ccc(O)nc1 + O[N+](=O)[O-]	reverse of the nitration of the aromatic ring with nitric acid	110.4	102.3
O=[N+]([O-])c1cnnc(S)n1 + O ⇌ Sc1nccnn1 + O[N+](=O)[O-]	reverse of the nitration of the aromatic ring with nitric acid	99.0	93.9
Oc1c[nH]c(C(Br)CBr)n1 ⇌ C=Cc1nc(O)c[nH]1 + BrBr	reverse of the addition of bromine to the C=C bond	105.7	59.1
O=C1C=CCC(C(O)Cl)C1 + Cl ⇌ O=C1C=CCC(CO)C1 + ClCl	reverse of the chlorination of a saturated carbon	143.6	139.9